## Bonds broken and formed (calculated, gas phase, 298.15 K, bond dissociation enthalpies in kJ/mol, ±2 kJ/mol)

COC(=O)COC(=O)C(N)C(N)=O + water, O → NC(=O)C(N)C(=O)OCC(=O)O + methanol, CO: ΔH 12 kJ/mol
  broken: C-O in COC(=O)COC(=O)C(N)C(N)=O 421, O-H in water, O 496
  formed: C-O in NC(=O)C(N)C(=O)OCC(=O)O 467, O-H in methanol, CO 438

COC(=O)COC(=O)C(N)C=O + hydrogen chloride, Cl → NCl + COC(=O)COC(=O)CC=O: ΔH 122 kJ/mol
  broken: N-C in COC(=O)COC(=O)C(N)C=O 329, Cl-H in hydrogen chloride, Cl 431
  formed: N-Cl in NCl 256, C-H in COC(=O)COC(=O)CC=O 382